**Calculated bond dissociation enthalpy by substituent (gas phase, 298.15 K, ±0.5 kcal/mol)**

{"substituent": "acetamido", "molecule": "CC(=O)Nc1ccc(C(N)=O)o1", "product": "CC(=O)Nc1c[c]c(C(N)=O)o1 + [H]", "bond_dissociation_enthalpy_kcal_per_mol": 120.7}
{"substituent": "isopropyl", "molecule": "CC(C)c1ccc(C(N)=O)o1", "product": "CC(C)c1c[c]c(C(N)=O)o1 + [H]", "bond_dissociation_enthalpy_kcal_per_mol": 120.8}
{"substituent": "amino", "molecule": "NC(=O)c1ccc(N)o1", "product": "NC(=O)c1[c]cc(N)o1 + [H]", "bond_dissociation_enthalpy_kcal_per_mol": 120.9}
{"substituent": "methylthio", "molecule": "CSc1ccc(C(N)=O)o1", "product": "CSc1c[c]c(C(N)=O)o1 + [H]", "bond_dissociation_enthalpy_kcal_per_mol": 121.0}
{"substituent": "aminomethyl", "molecule": "NCc1ccc(C(N)=O)o1", "product": "NCc1c[c]c(C(N)=O)o1 + [H]", "bond_dissociation_enthalpy_kcal_per_mol": 121.1}
{"substituent": "methylsulfinyl", "molecule": "CS(=O)c1ccc(C(N)=O)o1", "product": "CS(=O)c1c[c]c(C(N)=O)o1 + [H]", "bond_dissociation_enthalpy_kcal_per_mol": 121.3}
{"substituent": "2-oxopropyl", "molecule": "CC(=O)Cc1ccc(C(N)=O)o1", "product": "CC(=O)Cc1c[c]c(C(N)=O)o1 + [H]", "bond_dissociation_enthalpy_kcal_per_mol": 121.3}
{"substituent": "hydroxymethyl", "molecule": "NC(=O)c1ccc(CO)o1", "product": "NC(=O)c1[c]cc(CO)o1 + [H]", "bond_dissociation_enthalpy_kcal_per_mol": 121.4}
{"substituent": "H", "molecule": "2-carbamoylfuran (NC(=O)c1ccco1)", "product": "NC(=O)c1[c]cco1 + [H]", "bond_dissociation_enthalpy_kcal_per_mol": 121.4}
{"substituent": "formyl", "molecule": "NC(=O)c1ccc(C=O)o1", "product": "NC(=O)c1[c]cc(C=O)o1 + [H]", "bond_dissociation_enthalpy_kcal_per_mol": 121.7}
{"substituent": "trifluoromethyl", "molecule": "NC(=O)c1ccc(C(F)(F)F)o1", "product": "NC(=O)c1[c]cc(C(F)(F)F)o1 + [H]", "bond_dissociation_enthalpy_kcal_per_mol": 122.0}
{"substituent": "nitro", "molecule": "NC(=O)c1ccc([N+](=O)[O-])o1", "product": "NC(=O)c1[c]cc([N+](=O)[O-])o1 + [H]", "bond_dissociation_enthalpy_kcal_per_mol": 122.1}
{"substituent": "cyano", "molecule": "N#Cc1ccc(C(N)=O)o1", "product": "N#Cc1c[c]c(C(N)=O)o1 + [H]", "bond_dissociation_enthalpy_kcal_per_mol": 122.2}